Relaxed molecules: calculated positions (Å); atoms in the order of the SMILES, hydrogens last

13
C2H5ClN2OS2
C -0.453 0.101 -2.081
S -0.997 -1.012 -0.792
O -0.490 -2.338 -1.154
N 0.137 -0.491 0.410
C -0.116 0.523 1.254
S -1.305 1.650 1.025
N 0.640 0.577 2.404
Cl 2.165 -0.203 2.464
H -1.083 -0.098 -2.945
H 0.587 -0.131 -2.298
H -0.583 1.125 -1.736
H 0.821 -1.203 0.635
H 0.676 1.498 2.815

Bonds of each atom but hydrogen, with their lengths:
C1: S2 1.788, H9 1.088, H10 1.087, H11 1.088
S2: C1 1.788, O3 1.465, N4 1.733
O3: S2 1.465
N4: S2 1.733, C5 1.343, H12 1.013
C5: N4 1.343, S6 1.654, N7 1.377
S6: C5 1.654
N7: C5 1.377, Cl8 1.714, H13 1.009
Cl8: N7 1.714

Double bonds: S2=O3, C5=S6

SMILES: C[S@@](=O)NC(=S)NCl

---

24
C8H11F2NO2
C 1.221 -0.680 3.713
C 0.169 -0.434 2.662
O -1.023 -0.569 2.884
N 0.628 -0.065 1.436
C -0.290 0.322 0.406
C -1.036 -0.784 -0.341
C -1.533 -0.063 -1.604
C -0.399 0.905 -1.986
C 0.476 0.410 -3.111
F 0.875 -0.869 -2.863
F -0.230 0.383 -4.269
C 0.435 1.032 -0.715
O 1.532 1.530 -0.637
H 1.058 0.018 4.532
H 1.092 -1.686 4.103
H 2.234 -0.566 3.335
H 1.587 0.218 1.318
H -1.038 1.016 0.811
H -0.333 -1.574 -0.604
H -1.836 -1.206 0.259
H -1.767 -0.750 -2.413
H -2.435 0.503 -1.380
H -0.755 1.894 -2.279
H 1.367 1.017 -3.258

Bonds of each atom but hydrogen, with their lengths:
C1: C2 1.507, H14 1.088, H15 1.087, H16 1.087
C2: C1 1.507, O3 1.220, N4 1.360
O3: C2 1.220
N4: C2 1.360, C5 1.433, H17 1.007
C5: N4 1.433, C6 1.529, C12 1.512, H18 1.098
C6: C5 1.529, C7 1.537, H19 1.090, H20 1.085
C7: C6 1.537, C8 1.539, H21 1.087, H22 1.088
C8: C7 1.539, C9 1.509, C12 1.525, H23 1.091
C9: C8 1.509, F10 1.363, F11 1.357, H24 1.088
F10: C9 1.363
F11: C9 1.357
C12: C5 1.512, C8 1.525, O13 1.207
O13: C12 1.207

Double bonds: C2=O3, C12=O13

SMILES: CC(=O)N[C@@H]1CC[C@H](C(F)F)C1=O